Calculated geometry (gas phase, Å, at the energy minimum)

C=C(O)/C=C/C, C5H8O:

14
C=C(O)/C=C/C
C -2.1105 -1.3462 -0.2450
C -1.0586 -0.5997 -0.6084
O -0.8052 -0.2354 -1.8993
C -0.0746 -0.0997 0.3422
C 0.9830 0.6460 0.0068
C 1.9892 1.1523 0.9866
H -2.2532 -1.5976 0.7931
H -2.8299 -1.7099 -0.9651
H -1.4921 -0.6045 -2.4587
H -0.2455 -0.3732 1.3761
H 1.1251 0.9010 -1.0361
H 1.7494 0.8357 2.0000
H 2.9876 0.7893 0.7395
H 2.0352 2.2419 0.9685

Rotational constants (GHz): 9.120, 1.948, 1.621

C=C(O)/C=C\C, C5H8O:

14
C=C(O)/C=C\C
C 1.2492 -1.5596 -1.3918
C 0.7444 -0.5930 -0.6107
O 1.5151 0.4082 -0.0910
C -0.6727 -0.5507 -0.2661
C -1.3483 0.3044 0.5164
C -0.8650 1.4893 1.2891
H 0.6044 -2.3305 -1.7801
H 2.2991 -1.5925 -1.6481
H 2.4196 0.2681 -0.3816
H -1.2378 -1.3489 -0.7296
H -2.4114 0.1072 0.6040
H -1.1096 1.3636 2.3449
H -1.3878 2.3862 0.9528
H 0.2008 1.6483 1.1916

Rotational constants (GHz): 7.502, 2.447, 1.866

N[C@@H]1COC(=O)[C@H]1B(O)O, C4H8BNO4:

18
N[C@@H]1COC(=O)[C@H]1B(O)O
N 1.0331 -1.5227 1.0286
C 0.6450 -0.1513 0.7531
C 0.0246 0.5277 1.9701
O -0.8620 1.5306 1.4349
C -1.2209 1.1904 0.1820
O -1.9911 1.8511 -0.4668
C -0.5097 -0.0701 -0.2386
B -0.1766 -0.1283 -1.7839
O 0.8195 -0.9762 -2.1691
O -0.8453 0.6112 -2.6943
H 1.8292 -1.5487 1.6533
H 1.3306 -1.9595 0.1643
H 1.4723 0.4699 0.3882
H -0.5572 -0.1935 2.5446
H 0.7338 1.0372 2.6159
H -1.1942 -0.8986 -0.0098
H 0.9535 -0.9599 -3.1197
H -1.4846 1.1910 -2.2529

Rotational constants (GHz): 1.687, 1.350, 0.781

CC(=O)NCC(=O)Nc1cccc(C(C)(C)C)c1, C14H20N2O2:

38
CC(=O)NCC(=O)Nc1cccc(C(C)(C)C)c1
C -2.9455 3.1557 3.7134
C -1.6613 3.1591 2.9297
O -0.6070 2.7608 3.4128
N -1.7305 3.6300 1.6636
C -0.5580 3.7262 0.8136
C -0.2150 2.4109 0.1143
O -0.3130 2.2966 -1.0950
N 0.1852 1.4439 0.9799
C 0.4760 0.0952 0.7076
C 0.6940 -0.7355 1.8108
C 0.9846 -2.0718 1.6073
C 1.0620 -2.5945 0.3171
C 0.8496 -1.7760 -0.7891
C 0.9284 -2.2899 -2.2235
C 1.2472 -3.7814 -2.2839
C -0.4152 -2.0552 -2.9230
C 2.0277 -1.5295 -2.9738
C 0.5565 -0.4226 -0.5807
H -2.8101 3.7781 4.5947
H -3.1434 2.1408 4.0490
H -3.7953 3.5212 3.1420
H -2.6264 3.8670 1.2799
H -0.7456 4.4608 0.0375
H 0.2795 4.0504 1.4307
H 0.1769 1.7158 1.9574
H 0.6298 -0.3280 2.8116
H 1.1520 -2.7170 2.4585
H 1.2895 -3.6418 0.1908
H 0.4792 -4.3757 -1.7881
H 2.2096 -4.0055 -1.8230
H 1.2942 -4.0981 -3.3261
H -0.3678 -2.4179 -3.9511
H -1.2153 -2.5873 -2.4074
H -0.6732 -0.9974 -2.9484
H 2.0964 -1.8900 -4.0014
H 1.8229 -0.4603 -3.0032
H 2.9949 -1.6764 -2.4920
H 0.3866 0.2396 -1.4126

Rotational constants (GHz): 0.868, 0.198, 0.176